**Reaction thermochemistry (calculated, isolated molecules, 298.15 K, ±0.6 kcal/mol)**

reaction	ΔH (kcal/mol)
Cc1nc(C#N)c[nH]1 + chlorine, ClCl = Cc1nc(C#N)c(Cl)[nH]1 + hydrogen chloride, Cl	-24.9
Cc1nc(C#N)c[nH]1 + methane, C = hydrogen cyanide, C#N + Cc1c[nH]c(C)n1	7.8
CC(C)C(CC(F)F)=NO + methane, C = isobutane, CC(C)C + ON=CCC(F)F	7.1
CC(C)C(CC(F)F)=NO + hydrogen, [H][H] = CC(C)C(CC(F)F)NO	-11.8
N#CCC(O)C(O)CF + methane, C = CC(O)CF + N#CCCO	6.0
N#CCC(O)C(O)CF = N#CCC(O)C=CF + water, O	13.3
OCCc1cccc(CCl)c1 + methane, C = chloromethane, CCl + Cc1cccc(CCO)c1	3.1
OCCc1cccc(CCl)c1 + chlorine, ClCl = OC(Cl)Cc1cccc(CCl)c1 + hydrogen chloride, Cl	-33.9
CCOC1COCC(C(C)C)CC1C + chlorine, ClCl = CCOC1COCC(C(C)C)CC1(C)Cl + hydrogen chloride, Cl	-32.1
CCOC1COCC(C(C)C)CC1C + methane, C = ethane, CC + COC1COCC(C(C)C)CC1C	7.4
NC1COC([N+](=O)[O-])C1 + 3 hydrogen, [H][H] = NC1COC(N)C1 + 2 water, O	-107.7
NC1COC([N+](=O)[O-])C1 + chlorine, ClCl = NC1CC([N+](=O)[O-])OC1Cl + hydrogen chloride, Cl	-32.6